# Calculated reaction energies (gas phase, 298.15 K, machine-learned potential, ±2 kJ/mol)

reaction	type	ΔH (kJ/mol)	ΔG (kJ/mol)
NCCC(=O)NCBr + ClCl (chlorine) = NC(Cl)CC(=O)NCBr + Cl (hydrogen chloride)	chlorination of a saturated carbon	-140	-137
NCCC(=O)NCBr + Cl (hydrogen chloride) = NCCC(=O)NCCl + Br (hydrogen bromide)	exchange of bromine for chlorine	9	9
NCCC(=O)NCBr + C (methane) = CCCN + O=CNCBr	exchange of groups with methane	57	45
NCCC(=O)NCBr + N (ammonia) = NCCC(=O)NCN + Br (hydrogen bromide)	exchange of bromine for amino	10	13
NCCC(=O)NCC=O + NO (hydroxylamine) = NCCC(=O)NCC=NO + O (water)	oxime formation	-52	-46
NCCC(=O)NCC=O + ClCl (chlorine) = NC(Cl)CC(=O)NCC=O + Cl (hydrogen chloride)	chlorination of a saturated carbon	-149	-146
NCCC(=O)NCC=O + C (methane) = CCCN + O=CCNC=O	exchange of groups with methane	45	33
NCCC(=O)NCC=O + [H][H] (hydrogen) = NCCC(=O)NCCO	hydrogenation of the C=O bond	-76	-39
NCCC(=O)NCCO = C=CNC(=O)CCN + O (water)	loss of water	24	-22
NCCC(=O)NCCO + C (methane) = CC(=O)NCCO + CCN (ethylamine)	exchange of groups with methane	17	5
NCCC(=O)NCCO = NCCC(=O)NCC=O + [H][H] (hydrogen)	loss of hydrogen from the alcohol	76	39
NCCC(=O)NCCO + ClCl (chlorine) = NCCC(=O)NC(Cl)CO + Cl (hydrogen chloride)	chlorination of a saturated carbon	-131	-129
NCCC(=O)NCF + C (methane) = CCCN + O=CNCF	exchange of groups with methane	51	41
NCCC(=O)NCF + O (water) = NCCC(=O)O + NCF	hydrolysis of the C(=O)-N bond	10	4
NCCC(=O)NCF + C (methane) = CCC(=O)NCF + CN (methylamine)	exchange of groups with methane	34	25
NCCC(=O)NCF + ClCl (chlorine) = NCC(Cl)C(=O)NCF + Cl (hydrogen chloride)	chlorination of a saturated carbon	-116	-113
NCCC(=O)NCO + C (methane) = CC(=O)NCO + CCN (ethylamine)	exchange of groups with methane	22	8
NCCC(=O)NCO + C (methane) = CCC(=O)NCO + CN (methylamine)	exchange of groups with methane	30	18
NCCC(=O)NCO + O (water) = NCCC(=O)O + NCO	hydrolysis of the C(=O)-N bond	29	20
NCCC(=O)NCO + ClCl (chlorine) = NCCC(=O)NC(O)Cl + Cl (hydrogen chloride)	chlorination of a saturated carbon	-138	-134
NCCC(=O)NCS + ClCl (chlorine) = NC(Cl)CC(=O)NCS + Cl (hydrogen chloride)	chlorination of a saturated carbon	-143	-140
NCCC(=O)NCS + C (methane) = CC(=O)NCS + CCN (ethylamine)	exchange of groups with methane	23	9
NCCC(=O)NCS + C (methane) = CCC(=O)NCS + CN (methylamine)	exchange of groups with methane	31	19
NCCC(=O)NCS + ClCl (chlorine) = NCC(Cl)C(=O)NCS + Cl (hydrogen chloride)	chlorination of a saturated carbon	-118	-115
NCCNC(=O)CBr + Cl (hydrogen chloride) = NCCNC(=O)CCl + Br (hydrogen bromide)	exchange of bromine for chlorine	8	8
NCCNC(=O)CBr + N (ammonia) = NCCNC(=O)CN + Br (hydrogen bromide)	exchange of bromine for amino	13	16
NCCNC(=O)CBr + C (methane) = CCBr (bromoethane) + NCCNC=O	exchange of groups with methane	29	21
NCCNC(=O)CBr + ClCl (chlorine) = NCC(Cl)NC(=O)CBr + Cl (hydrogen chloride)	chlorination of a saturated carbon	-135	-131
NCCNC(=O)CC=O + CN (methylamine) = CN=CCC(=O)NCCN + O (water)	imine formation with methylamine	-22	-16
NCCNC(=O)CC=O + ClCl (chlorine) = NCC(Cl)NC(=O)CC=O + Cl (hydrogen chloride)	chlorination of a saturated carbon	-137	-132
NCCNC(=O)CC=O + OO (hydrogen peroxide) = NCCNC(=O)CC(=O)O + O (water)	oxidation of the C(=O)-H group with hydrogen peroxide	-378	-369
NCCNC(=O)CC=O + NO (hydroxylamine) = NCCNC(=O)CC=NO + O (water)	oxime formation	-58	-49